## Calculated bond strengths (isolated molecules, 298.15 K, ±2 kJ/mol)

### O=CCOC(=O)CC(F)(F)F

{"bond": "C-C", "radicals_formed": "formyl radical ([CH]=O) + [CH2]OC(=O)CC(F)(F)F", "bond_dissociation_enthalpy_kj_per_mol": 339}
{"bond": "C-O", "radicals_formed": "[CH2]C=O + [O]C(=O)CC(F)(F)F", "bond_dissociation_enthalpy_kj_per_mol": 341}
{"bond": "C-O", "radicals_formed": "[O]CC=O + O=[C]CC(F)(F)F", "bond_dissociation_enthalpy_kj_per_mol": 417}
{"bond": "C-C", "radicals_formed": "O=[C]OCC=O + [CH2]C(F)(F)F", "bond_dissociation_enthalpy_kj_per_mol": 393}
{"bond": "C-C", "radicals_formed": "[CH2]C(=O)OCC=O + F[C](F)F", "bond_dissociation_enthalpy_kj_per_mol": 389}
{"bond": "C-F", "radicals_formed": "O=CCOC(=O)C[C](F)F + fluorine atom ([F])", "bond_dissociation_enthalpy_kj_per_mol": 528}
{"bond": "C-H", "radicals_formed": "O=[C]COC(=O)CC(F)(F)F + hydrogen atom ([H])", "bond_dissociation_enthalpy_kj_per_mol": 375}
{"bond": "C-H", "radicals_formed": "O=C[CH]OC(=O)CC(F)(F)F + hydrogen atom ([H])", "bond_dissociation_enthalpy_kj_per_mol": 375}
{"bond": "C-H", "radicals_formed": "O=CCOC(=O)[CH]C(F)(F)F + hydrogen atom ([H])", "bond_dissociation_enthalpy_kj_per_mol": 421}

### O=CCOC(=O)CC1CC1

{"bond": "C-C", "radicals_formed": "formyl radical ([CH]=O) + [CH2]OC(=O)CC1CC1", "bond_dissociation_enthalpy_kj_per_mol": 339}
{"bond": "C-O", "radicals_formed": "[CH2]C=O + [O]C(=O)CC1CC1", "bond_dissociation_enthalpy_kj_per_mol": 335}
{"bond": "C-O", "radicals_formed": "[O]CC=O + O=[C]CC1CC1", "bond_dissociation_enthalpy_kj_per_mol": 419}
{"bond": "C-C", "radicals_formed": "O=[C]OCC=O + [CH2]C1CC1", "bond_dissociation_enthalpy_kj_per_mol": 387}
{"bond": "C-C", "radicals_formed": "[CH2]C(=O)OCC=O + [CH]1CC1", "bond_dissociation_enthalpy_kj_per_mol": 397}
{"bond": "C-H", "radicals_formed": "O=[C]COC(=O)CC1CC1 + hydrogen atom ([H])", "bond_dissociation_enthalpy_kj_per_mol": 375}
{"bond": "C-H", "radicals_formed": "O=C[CH]OC(=O)CC1CC1 + hydrogen atom ([H])", "bond_dissociation_enthalpy_kj_per_mol": 371}
{"bond": "C-H", "radicals_formed": "O=CCOC(=O)[CH]C1CC1 + hydrogen atom ([H])", "bond_dissociation_enthalpy_kj_per_mol": 377}
{"bond": "C-H", "radicals_formed": "O=CCOC(=O)C[C]1CC1 + hydrogen atom ([H])", "bond_dissociation_enthalpy_kj_per_mol": 451}
{"bond": "C-H", "radicals_formed": "O=CCOC(=O)CC1[CH]C1 + hydrogen atom ([H])", "bond_dissociation_enthalpy_kj_per_mol": 456}

### O=CCOC(=O)CF

{"bond": "C-C", "radicals_formed": "formyl radical ([CH]=O) + [CH2]OC(=O)CF", "bond_dissociation_enthalpy_kj_per_mol": 340}
{"bond": "C-O", "radicals_formed": "[CH2]C=O + [O]C(=O)CF", "bond_dissociation_enthalpy_kj_per_mol": 342}
{"bond": "C-O", "radicals_formed": "[O]CC=O + O=[C]CF", "bond_dissociation_enthalpy_kj_per_mol": 415}
{"bond": "C-C", "radicals_formed": "O=[C]OCC=O + [CH2]F", "bond_dissociation_enthalpy_kj_per_mol": 387}
{"bond": "C-F", "radicals_formed": "[CH2]C(=O)OCC=O + fluorine atom ([F])", "bond_dissociation_enthalpy_kj_per_mol": 436}
{"bond": "C-H", "radicals_formed": "O=[C]COC(=O)CF + hydrogen atom ([H])", "bond_dissociation_enthalpy_kj_per_mol": 376}
{"bond": "C-H", "radicals_formed": "O=C[CH]OC(=O)CF + hydrogen atom ([H])", "bond_dissociation_enthalpy_kj_per_mol": 375}
{"bond": "C-H", "radicals_formed": "O=CCOC(=O)[CH]F + hydrogen atom ([H])", "bond_dissociation_enthalpy_kj_per_mol": 393}

### O=CCOC(=O)CO

{"bond": "C-C", "radicals_formed": "formyl radical ([CH]=O) + [CH2]OC(=O)CO", "bond_dissociation_enthalpy_kj_per_mol": 339}
{"bond": "C-O", "radicals_formed": "[CH2]C=O + [O]C(=O)CO", "bond_dissociation_enthalpy_kj_per_mol": 347}
{"bond": "C-O", "radicals_formed": "[O]CC=O + O=[C]CO", "bond_dissociation_enthalpy_kj_per_mol": 423}
{"bond": "C-C", "radicals_formed": "O=[C]OCC=O + [CH2]O", "bond_dissociation_enthalpy_kj_per_mol": 386}
{"bond": "C-O", "radicals_formed": "[CH2]C(=O)OCC=O + hydroxyl radical ([OH])", "bond_dissociation_enthalpy_kj_per_mol": 379}
{"bond": "C-H", "radicals_formed": "O=[C]COC(=O)CO + hydrogen atom ([H])", "bond_dissociation_enthalpy_kj_per_mol": 376}
{"bond": "C-H", "radicals_formed": "O=C[CH]OC(=O)CO + hydrogen atom ([H])", "bond_dissociation_enthalpy_kj_per_mol": 374}
{"bond": "C-H", "radicals_formed": "O=CCOC(=O)[CH]O + hydrogen atom ([H])", "bond_dissociation_enthalpy_kj_per_mol": 354}
{"bond": "O-H", "radicals_formed": "[O]CC(=O)OCC=O + hydrogen atom ([H])", "bond_dissociation_enthalpy_kj_per_mol": 458}